Calculated conformers of C=C(F)N1C[C@H](C)[C@H]([Si](C)(C)C)S[C@]1(C#N)C(F)F (isolated molecules, atoms numbered as in the SMILES, hydrogens last, ±0.4 kJ/mol)

{"conformer": "1", "shape": "C1-C2-N4-C5 112°; C6-C8-Si9-C10 155°; S13-C14-C17-F18 58°", "delta_e_kj_per_mol": 0.0}
{"conformer": "2", "shape": "C1-C2-N4-C5 113°; C6-C8-Si9-C10 157°; S13-C14-C17-F18 166°", "delta_e_kj_per_mol": 0.9}
{"conformer": "3", "shape": "C1-C2-N4-C5 -21°; C6-C8-Si9-C10 45°; S13-C14-C17-F18 54°", "delta_e_kj_per_mol": 2.9}
{"conformer": "4", "shape": "C1-C2-N4-C5 144°; C6-C8-Si9-C10 45°; S13-C14-C17-F18 -69°", "delta_e_kj_per_mol": 4.7}